# Geometry of hydroxymethylcyclobutane (OCC1CCC1), C5H10O (computed, gas phase, Å, at the energy minimum)

16
C5H10O
C -0.8419 1.0614 -0.3325
H 0.8671 -2.4278 0.6622
C -0.1502 -0.3174 -0.4193
C -0.7864 -1.4789 0.2993
H -1.0054 -1.1909 1.3343
O 0.0210 -2.6472 0.2668
C 1.1075 0.3301 0.2098
H -1.3908 1.1571 0.6054
H 1.0885 0.2284 1.2971
H 2.0848 0.0296 -0.1616
H 0.0443 -0.5876 -1.4582
H -1.7278 -1.7557 -0.1742
H 0.6823 2.5428 0.4571
C 0.5573 1.7062 -0.2257
H -1.4869 1.3621 -1.1543
H 0.9365 1.9879 -1.2063

Rotational constants (GHz): 8.355, 2.254, 1.930